Molecules in contact, computed (gas phase, best geometry found, against the relaxed molecules far apart, machine-learned potential, ±0.004 eV)

pair: interaction energy (eV) | closest contact
methylamine, CN with benzene, c1ccccc1: -0.136 | H···C 2.73 Å